Relaxed molecules: calculated positions (Å); atoms in the order of the SMILES, hydrogens last

## COC(=O)c1ccc(CC#N)cc1

Double bond: C3=O4
Triple bond: C10#N11
Aromatic bonds: C5:C6, C5:C13, C6:C7, C7:C8, C8:C12, C12:C13

22
COC(=O)c1ccc(CC#N)cc1
C 0.253 4.316 -0.412
O 0.306 2.889 -0.526
C -0.264 2.233 0.494
O -0.785 2.784 1.432
C -0.181 0.756 0.335
C 0.443 0.161 -0.756
C 0.495 -1.226 -0.858
C -0.078 -2.022 0.127
C -0.055 -3.534 0.062
C 0.601 -4.063 -1.132
N 1.122 -4.463 -2.082
C -0.702 -1.419 1.221
C -0.754 -0.040 1.326
H 0.740 4.697 -1.301
H -0.779 4.652 -0.361
H 0.777 4.641 0.484
H 0.886 0.778 -1.522
H 0.979 -1.684 -1.709
H -1.075 -3.921 0.086
H 0.458 -3.938 0.936
H -1.149 -2.035 1.990
H -1.234 0.440 2.167

## CC(=O)Oc1ncccn1

Double bond: C2=O3
Aromatic bonds: C5:N6, C5:N10, N6:C7, C7:C8, C8:C9, C9:N10

16
CC(=O)Oc1ncccn1
C 2.630 -1.445 -1.359
C 1.674 -0.447 -0.790
O 1.848 0.731 -0.673
O 0.521 -1.067 -0.395
C -0.428 -0.230 0.147
N -1.293 0.280 -0.713
C -2.230 1.061 -0.171
C -2.288 1.312 1.191
C -1.324 0.700 1.976
N -0.377 -0.085 1.459
H 2.856 -2.197 -0.606
H 3.536 -0.938 -1.669
H 2.168 -1.950 -2.204
H -2.949 1.490 -0.856
H -3.047 1.949 1.618
H -1.300 0.834 3.049

## C=CC/C=C(/O)C[Si](C)(C)C

Double bonds: C1=C2, C4=C5

C4=C5 E: C3 and O6 on opposite sides

29
C=CC/C=C(/O)C[Si](C)(C)C
C 1.084 3.496 -1.843
C 1.575 2.305 -2.180
C 0.874 0.986 -1.983
C -0.553 1.091 -1.546
C -0.988 0.901 -0.294
O -2.315 1.015 0.045
C -0.175 0.510 0.890
Si -0.194 -1.348 1.233
C 0.553 -2.248 -0.224
C 0.837 -1.659 2.761
C -1.942 -1.930 1.509
H 1.653 4.399 -2.008
H 0.106 3.591 -1.391
H 2.562 2.250 -2.627
H 1.450 0.392 -1.270
H 0.926 0.427 -2.922
H -1.278 1.382 -2.301
H -2.813 1.233 -0.747
H -0.571 1.028 1.766
H 0.859 0.834 0.764
H 0.036 -1.990 -1.149
H 1.608 -2.002 -0.350
H 0.478 -3.328 -0.087
H 0.862 -2.722 3.005
H 1.866 -1.326 2.619
H 0.430 -1.130 3.626
H -1.965 -3.003 1.714
H -2.399 -1.415 2.354
H -2.562 -1.736 0.634

## CO/C(CC1CCC1)=N/CC(C)=O

Double bonds: C3=N9, C11=O13

C3=N9 E: O2 and C10 on opposite sides

30
CO/C(CC1CCC1)=N/CC(C)=O
C -2.001 2.310 -1.385
O -2.045 1.004 -0.814
C -0.985 0.213 -1.082
C -1.118 -1.105 -0.372
C -0.250 -1.146 0.876
C -0.463 -2.294 1.888
C -0.199 -1.275 3.018
C -0.547 -0.150 2.019
N -0.038 0.646 -1.809
C 1.103 -0.207 -2.053
C 2.334 0.212 -1.260
C 2.431 1.647 -0.826
O 3.198 -0.601 -1.015
H -1.949 2.251 -2.469
H -2.918 2.795 -1.069
H -1.132 2.855 -1.024
H -0.849 -1.922 -1.043
H -2.162 -1.232 -0.091
H 0.808 -1.094 0.609
H -1.506 -2.614 1.885
H 0.181 -3.167 1.815
H 0.855 -1.251 3.286
H -0.796 -1.355 3.924
H -1.611 0.091 2.048
H 0.027 0.774 2.059
H 1.382 -0.107 -3.106
H 0.944 -1.270 -1.861
H 1.687 1.836 -0.050
H 2.189 2.312 -1.654
H 3.428 1.843 -0.442